Isomers, calculated (gas phase, 298.15 K):

**C10H9ClN2O (±3 kJ/mol)**

isomer: relative enthalpy (kJ/mol)
CC(=O)Nc1cc2cccc(Cl)c2[nH]1: 0.0
CC(=O)Nc1c[nH]c2cc(Cl)ccc12: 19.1
CC(=O)Nc1ccc2c(Cl)c[nH]c2c1: 22.6
OCc1cc(-c2ccc(Cl)cc2)[nH]n1: 131.7
ClCc1cc(Oc2ccccc2)[nH]n1: 174.9

**C11H19NO2 (±1 kJ/mol)**

CC(=O)N[C@H]1CC[C@H](C(C)(C)C)C1=O: 0.0
CC(=O)N[C@H]1CC[C@@H](C(C)(C)C)C1=O: 7.6